Calculated acidities of CC(C)(C)CC(=O)c1cccc(C2CC2)c1 (gas phase, 298.15 K, machine-learned potential, ±0.6 kcal/mol):

ion formed: atom, deprotonation enthalpy (kcal/mol)
CC(C)(C)[CH-]C(=O)c1cccc(C2CC2)c1: C, 357.4